Calculated geometry and vibrations (gas phase, Å, at the energy minimum):

C#C[C@@H](SC)n1cc(/C(Br)=N\O)cn1, C8H8BrN3OS

Vibrational wavenumbers, cm⁻¹: 17, 30, 68, 82, 89, 116, 147, 162, 178, 233, 248, 267, 274, 360, 372, 397, 418, 446, 464, 570, 587, 657, 660, 680, 682, 735, 758, 820, 845, 884, 921, 952, 972, 982, 1011, 1025, 1060, 1185, 1195, 1228, 1260, 1347, 1361, 1371, 1410, 1430, 1472, 1483, 1487, 1568, 1666, 2185, 3051, 3096, 3146, 3152, 3268, 3313, 3461, 3838
Zero-point energy: 96.0 kcal/mol
Entropy at 298.15 K (vibrations below 60 cm^-1 counted as 60): 520.0 J/(mol K)
Rotational constants (GHz): 0.903, 0.219, 0.201

22
C#C[C@@H](SC)n1cc(/C(Br)=N\O)cn1 C8H8BrN3OS
H -1.6797 1.0994 -2.4659
H -0.5555 -0.5064 1.3769
C -1.1811 0.8078 -1.5584
H 2.1821 1.5509 -0.2735
H -3.2000 -1.9312 2.2230
C 1.7430 1.5894 2.9198
N 0.3714 0.6558 -0.1302
C -0.6448 -0.0322 0.4192
N 0.0722 1.1718 -1.3431
C 2.5495 -1.0209 -1.4891
C -3.0285 -0.5204 -0.3768
C -1.6977 0.0421 -0.4838
H 1.5136 -1.1678 -1.7831
H 2.9813 -0.1941 -2.0476
C 1.7226 0.8076 0.3761
H 3.1143 -1.9277 -1.6910
S 2.6794 -0.7375 0.2845
N -3.5637 -1.2082 0.5579
O -2.6668 -1.4114 1.6171
H 1.7550 1.8979 3.9359
Br -4.1977 -0.2197 -1.8315
C 1.7310 1.2546 1.7638

C=CC[C@@H](C=O)/C=C/CF, C8H11FO

Vibrational wavenumbers, cm⁻¹: 50, 52, 76, 89, 100, 158, 202, 222, 260, 341, 366, 401, 441, 622, 629, 738, 786, 859, 911, 929, 938, 964, 998, 1002, 1034, 1048, 1103, 1119, 1138, 1159, 1214, 1254, 1276, 1314, 1324, 1329, 1347, 1369, 1416, 1424, 1457, 1484, 1510, 1692, 1724, 1779, 2926, 3030, 3043, 3044, 3087, 3094, 3141, 3150, 3166, 3173, 3235
Zero-point energy: 108.3 kcal/mol
Entropy at 298.15 K (vibrations below 60 cm^-1 counted as 60): 446.1 J/(mol K)
Rotational constants (GHz): 2.205, 0.581, 0.503

21
C=CC[C@@H](C=O)/C=C/CF C8H11FO
H 1.1854 -1.8964 -1.1771
C 1.5140 -0.9169 -3.1043
C -0.4891 -0.1928 0.1654
H -0.1611 0.6761 4.4876
C 0.2117 0.7843 3.4796
C 0.9145 -1.0103 -1.7420
H 2.6032 -0.8835 -3.0470
H -0.6299 1.9042 0.5683
H -2.2739 -1.3405 -0.4825
H 1.2857 0.8171 3.3473
C -0.1576 1.0310 1.0231
F 1.0935 0.2233 -3.7607
H -0.1109 -1.1015 0.6445
C -0.6164 0.8855 2.4411
O -2.8166 0.4384 0.2779
H 0.9218 1.1860 1.0005
C 0.1115 -0.0919 -1.2095
H -1.6870 0.8564 2.6030
C -1.9828 -0.3823 -0.0150
H -0.1438 0.7896 -1.7872
H 1.2277 -1.7759 -3.7132

C=CC[C@@H](C=O)/C=C\CF, C8H11FO

Vibrational wavenumbers, cm⁻¹: 39, 59, 68, 79, 93, 150, 184, 206, 303, 357, 406, 428, 480, 622, 681, 692, 746, 845, 888, 938, 954, 962, 993, 1010, 1020, 1037, 1043, 1075, 1137, 1169, 1231, 1262, 1274, 1277, 1312, 1329, 1364, 1405, 1410, 1436, 1460, 1487, 1522, 1695, 1696, 1774, 2972, 3026, 3049, 3058, 3095, 3124, 3136, 3146, 3152, 3187, 3236
Zero-point energy: 108.3 kcal/mol
Entropy at 298.15 K (vibrations below 60 cm^-1 counted as 60): 446.4 J/(mol K)
Rotational constants (GHz): 1.505, 0.918, 0.647

21
C=CC[C@@H](C=O)/C=C\CF C8H11FO
C -0.5102 1.3301 -0.8888
H 0.1452 2.3355 0.9617
H -0.1336 1.2329 -1.9081
C 0.4851 -0.9128 -0.3440
H 0.6251 -2.6810 2.5343
H 2.2911 3.1265 0.1551
F -1.1629 -2.4110 1.6625
H 1.7683 -2.3508 0.4597
H 0.0373 -1.0103 2.4451
H -2.1144 -1.7820 -0.6390
C 0.8744 -1.7607 0.6109
H 1.0729 -0.8416 -1.2529
H -1.4697 1.8453 -0.9592
C -1.8478 -0.7997 -1.0612
C 0.1346 -1.9488 1.8978
O -2.3867 -0.3709 -2.0508
H 1.9662 2.3664 -1.4977
C 1.6319 2.5605 -0.4866
H -1.1039 0.0113 0.7275
C -0.7520 -0.0615 -0.3073
C 0.4492 2.1226 -0.0589

C[S@@](=O)C1=CCC[C@@H]1C(N)=O, C7H11NO2S

Vibrational wavenumbers, cm⁻¹: 44, 82, 104, 140, 182, 203, 233, 260, 282, 332, 365, 425, 456, 464, 536, 587, 676, 693, 705, 750, 802, 839, 882, 900, 940, 953, 977, 987, 1048, 1066, 1073, 1094, 1141, 1186, 1240, 1260, 1281, 1302, 1329, 1331, 1355, 1404, 1453, 1472, 1477, 1496, 1642, 1656, 1758, 3048, 3048, 3069, 3082, 3096, 3145, 3154, 3166, 3189, 3478, 3685
Zero-point energy: 111.5 kcal/mol
Entropy at 298.15 K (vibrations below 60 cm^-1 counted as 60): 437.1 J/(mol K)
Rotational constants (GHz): 1.329, 0.902, 0.676

22
C[S@@](=O)C1=CCC[C@@H]1C(N)=O C7H11NO2S
O -1.6615 -0.3686 1.7736
H -1.8770 1.4654 -0.7840
H 0.4185 0.4277 2.8038
C 1.6554 -0.7966 0.0196
H 1.2088 -1.6586 1.9274
N -2.2207 0.9618 0.0245
C -1.3434 0.4159 0.8977
H -3.1750 0.6521 0.0646
H -1.5154 -0.9722 -1.7077
C 0.1048 0.8696 0.6941
H -0.1089 -1.9130 -2.3009
S 0.3988 0.4016 -2.1366
H 1.7358 1.3160 2.0213
C -0.6926 -1.0020 -2.4169
H 0.0990 1.9355 0.4651
H 2.2390 -1.4559 -0.6093
H 2.7526 -0.8163 1.8864
O -0.4544 1.6254 -2.1736
C 1.0029 0.5208 1.8932
H -1.0551 -0.9110 -3.4384
C 1.7264 -0.7871 1.5220
C 0.7621 0.0893 -0.4258

C=C/C=C(/N)C(=O)c1ccncc1, C10H10N2O

Vibrational wavenumbers, cm⁻¹: 44, 56, 80, 133, 160, 192, 237, 281, 300, 375, 384, 386, 417, 439, 506, 564, 654, 665, 672, 680, 720, 754, 781, 860, 884, 895, 912, 947, 988, 1005, 1008, 1020, 1025, 1089, 1103, 1140, 1208, 1236, 1252, 1255, 1296, 1332, 1354, 1420, 1440, 1468, 1526, 1603, 1626, 1641, 1645, 1677, 1705, 3128, 3148, 3179, 3181, 3192, 3208, 3212, 3247, 3553, 3663
Zero-point energy: 114.0 kcal/mol
Entropy at 298.15 K (vibrations below 60 cm^-1 counted as 60): 450.4 J/(mol K)
Rotational constants (GHz): 1.116, 0.639, 0.467

23
C=C/C=C(/N)C(=O)c1ccncc1 C10H10N2O
N -1.7059 2.3748 1.2988
H 1.3269 1.1992 -2.5280
C -2.1237 -2.3898 0.5130
H 2.9433 -1.6918 1.0511
C -0.1478 1.5292 -0.3003
C 1.4425 -0.2497 0.5194
H -2.8568 -2.4345 1.3076
C -1.2613 1.2296 0.6502
H -0.7954 -1.2403 -0.6149
H 3.2660 -0.3436 -2.8111
O -0.1242 2.6116 -0.8603
C -1.5144 -1.2383 0.1922
N 3.1912 -1.0914 -0.8980
C 0.9770 0.5706 -0.5029
C 2.7334 -0.2964 -1.8706
H -1.9004 -3.3049 -0.0138
C 2.5524 -1.0495 0.2730
C -1.8117 0.0097 0.8614
H -1.5086 3.2129 0.7730
H -2.6576 2.3360 1.6221
C 1.6489 0.5566 -1.7216
H -2.6289 -0.0328 1.5763
H 0.9550 -0.2670 1.4833

C=C[C@@H](N/C=C/[Si](C)(C)C)SC, C9H19NSSi

Vibrational wavenumbers, cm⁻¹: 28, 39, 62, 85, 95, 104, 132, 143, 155, 174, 180, 190, 191, 210, 230, 239, 276, 286, 328, 364, 365, 486, 563, 587, 628, 674, 687, 698, 700, 727, 750, 756, 797, 811, 851, 859, 867, 902, 920, 947, 984, 989, 997, 1016, 1022, 1125, 1215, 1239, 1268, 1284, 1285, 1292, 1318, 1353, 1358, 1365, 1437, 1458, 1460, 1462, 1469, 1470, 1471, 1479, 1487, 1493, 1659, 1689, 2980, 3024, 3025, 3025, 3053, 3105, 3106, 3108, 3109, 3110, 3112, 3130, 3145, 3151, 3152, 3155, 3168, 3248, 3597
Zero-point energy: 164.0 kcal/mol
Entropy at 298.15 K (vibrations below 60 cm^-1 counted as 60): 561.9 J/(mol K)
Rotational constants (GHz): 1.448, 0.282, 0.269

31
C=C[C@@H](N/C=C/[Si](C)(C)C)SC C9H19NSSi
N -0.9737 -1.4985 0.3632
C -0.0108 -0.8726 -0.4156
H 2.9614 -0.9034 -1.6856
H 3.5311 2.5943 -1.0654
H 1.6497 2.7587 -3.4654
H 3.1921 1.4925 0.2736
H 0.1799 1.7813 -3.5305
C -2.9275 -2.7762 2.5755
H -3.7266 -3.4700 2.8258
H 3.3174 0.1939 -3.0152
H 0.6265 -1.5848 -0.9285
H -1.2365 -2.4127 0.0329
H 0.0944 -0.7353 2.5167
H -0.5394 0.5532 3.6924
S -3.5187 -1.8361 1.1554
C 0.1995 0.4501 -0.5455
C -2.1031 -0.7375 0.8564
C 2.7332 2.1328 -0.4809
C -1.7990 0.0673 2.0846
C -0.6879 -0.0485 2.8077
H 1.8698 -0.8071 -3.0722
Si 1.5664 1.1557 -1.5694
H -2.4769 -0.0602 0.0767
H 2.2002 2.9293 0.0411
H -2.7355 -2.1216 3.4211
H -2.0290 -3.3376 2.3327
C 0.8598 2.3094 -2.8612
H -0.4492 1.1250 0.0065
C 2.5106 -0.2231 -2.4100
H 0.3001 3.1199 -2.3915
H -2.5783 0.7621 2.3747